# Enthalpies of isomers, calculated (gas phase, 298.15 K)

## C7H14N2O2S2 (±1 kJ/mol)

isomer: ΔH relative to the lowest isomer listed (kJ/mol)
- CN[C@H]1SCSC[C@@]1(/C=N/O)OC: 0
- CN[C@H]1SCSC[C@]1(/C=N\O)OC: 19
- CN[C@H]1SCSC[C@]1(/C=N/O)OC: 15
- CN[C@H]1SCSC[C@@]1(/C=N\O)OC: 19

## C7H9NO (±1.7 kJ/mol)

- CC(=O)Cc1ccc[nH]1: 0
- C=CCc1ccc(O)[nH]1: 76

## C8H11N (±0.8 kJ/mol)

- C=CC[C@H]1CC[C@@H]1C#N: 0
- C=CC[C@H]1CC[C@H]1C#N: 1

## C18H27N3O2S (±1.4 kJ/mol)

- CS[C@]1(C)C[C@H](CC(=O)N[C@@H]2CCCc3cnccc32)[C@H](O)CN1: 0
- CS[C@]1(C)C[C@@H](CC(=O)N[C@H]2CCCc3cnccc32)[C@H](O)CN1: 2
- CS[C@]1(C)C[C@H](CC(=O)N[C@@H]2CCCc3cnccc32)[C@@H](O)CN1: 0
- CS[C@]1(C)C[C@H](CC(=O)N[C@H]2CCCc3cnccc32)[C@H](O)CN1: 5